**Calculated conformers (isolated molecules, atoms numbered as in the SMILES, hydrogens last, machine-learned potential, ±0.1 kcal/mol)**

C[C@@H](Cc1ccccc1)C(F)(F)F:

conformer: shape | energy above the lowest (kcal/mol)
- 1: C1-C2-C3-C4 -65°; C2-C3-C4-C5 104°; C1-C2-C10-F11 177° | 0.00
- 2: C1-C2-C3-C4 57°; C2-C3-C4-C5 94°; C1-C2-C10-F11 65° | 1.78
- 3: C1-C2-C3-C4 -165°; C2-C3-C4-C5 73°; C1-C2-C10-F11 -64° | 1.80

O=C[C@@H]1CC(=O)N(Br)C1:

conformer: shape; energy above the lowest (kcal/mol)
- 1: O1-C2-C3-C4 130°; 0.00
- 2: O1-C2-C3-C4 120°; 0.22
- 3: O1-C2-C3-C4 -127°; 0.56
- 4: O1-C2-C3-C4 -122°; 0.97

C[Si](C)(C)/C(=C\CC#N)C1CC1:

conformer: shape | energy above the lowest (kcal/mol)
- 1: C1-Si2-C5-C6 64°; C5-C6-C7-C8 -119°; Si2-C5-C10-C11 81° | 0.00
- 2: C1-Si2-C5-C6 70°; C5-C6-C7-C8 110°; Si2-C5-C10-C11 82° | 0.10
- 3: C1-Si2-C5-C6 94°; C5-C6-C7-C8 -69°; Si2-C5-C10-C11 149° | 0.15
- 4: C1-Si2-C5-C6 162°; C5-C6-C7-C8 -107°; Si2-C5-C10-C11 -81° | 0.19

C=C[C@@H](F)S/C=C/C(N)=O:

- 1: C1-C2-C3-F4 -7°; C2-C3-S5-C6 -54°; C3-S5-C6-C7 -170°; C6-C7-C8-N9 -178°; C7-C8-N9-H17 12° | 0.00
- 2: C1-C2-C3-F4 -7°; C2-C3-S5-C6 163°; C3-S5-C6-C7 169°; C6-C7-C8-N9 179°; C7-C8-N9-H17 -174° | 0.21
- 3: C1-C2-C3-F4 -6°; C2-C3-S5-C6 163°; C3-S5-C6-C7 180°; C6-C7-C8-N9 -180°; C7-C8-N9-H17 -174° | 0.24
- 4: C1-C2-C3-F4 122°; C2-C3-S5-C6 -59°; C3-S5-C6-C7 166°; C6-C7-C8-N9 -179°; C7-C8-N9-H17 176° | 1.30
- 5: C1-C2-C3-F4 130°; C2-C3-S5-C6 71°; C3-S5-C6-C7 -177°; C6-C7-C8-N9 -180°; C7-C8-N9-H17 0° | 2.03

C=C[C@@H](F)S/C=C\C(N)=O:

- 1: C1-C2-C3-F4 -3°; C2-C3-S5-C6 -57°; C3-S5-C6-C7 -179°; C6-C7-C8-N9 179°; C7-C8-N9-H17 -173° | 0.00
- 2: C1-C2-C3-F4 125°; C2-C3-S5-C6 177°; C3-S5-C6-C7 -180°; C6-C7-C8-N9 -180°; C7-C8-N9-H17 173° | 0.95
- 3: C1-C2-C3-F4 119°; C2-C3-S5-C6 -66°; C3-S5-C6-C7 177°; C6-C7-C8-N9 -179°; C7-C8-N9-H17 -173° | 1.71
- 4: C1-C2-C3-F4 -7°; C2-C3-S5-C6 166°; C3-S5-C6-C7 172°; C6-C7-C8-N9 -23°; C7-C8-N9-H17 -173° | 2.92

C[C@@]1(NC(=O)N[C@H]2CCCCS2)CCSC1:

- 1: C1-C2-N3-C4 -67°; C2-N3-C4-O5 10°; N3-C4-N6-C7 -171°; C4-N6-C7-C8 82°; N6 on C7 equatorial | 0.00
- 2: C1-C2-N3-C4 -177°; C2-N3-C4-O5 -6°; N3-C4-N6-C7 170°; C4-N6-C7-C8 81°; N6 on C7 axial | 0.14
- 3: C1-C2-N3-C4 67°; C2-N3-C4-O5 -7°; N3-C4-N6-C7 170°; C4-N6-C7-C8 80°; N6 on C7 axial | 0.35
- 4: C1-C2-N3-C4 68°; C2-N3-C4-O5 -10°; N3-C4-N6-C7 169°; C4-N6-C7-C8 77°; N6 on C7 axial | 0.37
- 5: C1-C2-N3-C4 62°; C2-N3-C4-O5 10°; N3-C4-N6-C7 -19°; C4-N6-C7-C8 -53°; N6 on C7 equatorial | 1.46